Relaxed molecules, calculated positions (Å). Atoms in no particular order

atom	x (Å)	y (Å)	z (Å)
S1	1.26	1.31	-2.08
H2	0.38	0.78	-4.25
H3	-1.25	0.45	0.20
C4	-0.56	-0.16	0.79
H5	-0.89	0.73	-3.00
H6	0.13	-0.72	4.13
H7	-0.26	2.29	-3.57
H8	1.33	-0.64	2.83
H9	-2.20	1.36	2.12
H10	-1.66	0.90	3.83
C11	1.50	-0.47	-1.83
O12	-0.64	-1.52	-1.80
H13	2.38	-0.57	-1.19
C14	-0.64	-0.05	2.25
N15	0.28	-0.94	0.23
H16	0.16	-1.94	2.84
C17	-0.01	1.26	-3.35
C18	0.29	-0.88	3.07
C19	0.27	-1.03	-1.17
H20	1.67	-0.95	-2.79
C21	-1.55	0.78	2.76

SMILES: C=C(C)/C=N/C(=O)CSC


atom	x (Å)	y (Å)	z (Å)
H1	2.02	-0.84	-1.62
C2	0.22	-2.19	0.04
C3	-1.01	-1.40	-0.39
H4	1.55	1.49	1.14
C5	-0.70	-0.49	-1.58
C6	0.42	0.51	-1.25
N7	-0.98	3.69	1.38
H8	1.07	-0.66	1.27
C9	0.13	3.01	1.64
H10	-0.89	-3.80	0.98
H11	-1.60	0.03	-1.91
H12	-0.42	-2.50	2.08
H13	-2.53	3.89	0.04
H14	2.45	0.43	-0.50
H15	0.79	-3.66	1.53
H16	0.66	3.30	2.54
H17	2.26	-1.78	0.63
C18	1.65	-0.26	-0.77
H19	-0.37	-1.11	-2.42
C20	-1.22	2.32	-0.59
C21	0.63	1.98	0.85
C22	1.36	-1.22	0.38
H23	0.69	1.02	-2.18
H24	-1.36	-0.80	0.45
H25	-1.82	-2.09	-0.65
C26	-0.09	-3.09	1.23
H27	0.54	-2.81	-0.80
C28	-0.05	1.60	-0.30
C29	-1.63	3.33	0.26
H30	-1.80	2.11	-1.48

SMILES: C[C@@H]1CC[C@H](c2ccncc2)CC1